## Calculated proton affinities of COCC1CCC(B(O)O)C1 (isolated molecules, 298.15 K, ±2 kJ/mol)

ion formed: atom | proton affinity (kJ/mol)
C[OH+]CC1CCC(B(O)O)C1: O | 881.1